# Bond strengths, calculated (isolated molecules, 298.15 K, from a machine-learned potential, ±1.8 kJ/mol)

## CCCC=CC(=O)CF

| bond | radicals formed | bond dissociation enthalpy (kJ/mol) |
| --- | --- | --- |
| C-C | methyl radical ([CH3]) + [CH2]CC=CC(=O)CF | 377 |
| C-C | ethyl radical ([CH2]C) + [CH2]C=CC(=O)CF | 297 |
| C-C | [CH2]CC + [CH]=CC(=O)CF | 431 |
| C-C | [CH]=CCCC + O=[C]CF | 411 |
| C-C | CCCC=C[C]=O + [CH2]F | 344 |
| C-F | [CH2]C(=O)C=CCCC + fluorine atom ([F]) | 435 |
| C-H | [CH2]CCC=CC(=O)CF + hydrogen atom ([H]) | 425 |
| C-H | C[CH]CC=CC(=O)CF + hydrogen atom ([H]) | 414 |
| C-H | CC[CH]C=CC(=O)CF + hydrogen atom ([H]) | 341 |
| C-H | CCC[C]=CC(=O)CF + hydrogen atom ([H]) | 451 |
| C-H | CCCC=[C]C(=O)CF + hydrogen atom ([H]) | 456 |
| C-H | CCCC=CC(=O)[CH]F + hydrogen atom ([H]) | 379 |

## N=CCS

| bond | radicals formed | bond dissociation enthalpy (kJ/mol) |
| --- | --- | --- |
| C-C | [CH]=N + [CH2]S | 348 |
| C-S | [CH2]C=N + sulfanyl radical ([SH]) | 270 |
| N-H | [N]=CCS + hydrogen atom ([H]) | 380 |
| C-H | N=[C]CS + hydrogen atom ([H]) | 408 |
| C-H | N=C[CH]S + hydrogen atom ([H]) | 354 |
| S-H | N=CC[S] + hydrogen atom ([H]) | 367 |